**Bond lengths and angles, computed (isolated molecules, atoms numbered as in the SMILES, hydrogens last)**

**CC(C)[C@H]1CNC[C@H]2N[C@H](N)CC[C@H]21**

bond: length (Å)
C1-C2: 1.526
C2-C3: 1.528
C2-C4: 1.536
C4-C5: 1.527
C5-N6: 1.458
N6-C7: 1.455
C7-C8: 1.528
C8-N9: 1.463
N9-C10: 1.466
C10-N11: 1.448
C10-C12: 1.517
C12-C13: 1.524
C13-C14: 1.530
C14-C4: 1.541
C14-C8: 1.532

angle: value (degrees)
C1-C2-C3: 109.0
C1-C2-C4: 111.5
C3-C2-C4: 111.6
C2-C4-C5: 112.2
C2-C4-C14: 113.4
C5-C4-C14: 110.6
C4-C5-N6: 110.0
C5-N6-C7: 111.5
N6-C7-C8: 108.5
C7-C8-N9: 114.4
C7-C8-C14: 111.3
N9-C8-C14: 109.7
C8-N9-C10: 115.7
N9-C10-N11: 111.5

**CC(C)[C@H]1CNC[C@H]2N[C@@H](N)CC[C@H]21**

bond: length (Å)
C1-C2: 1.527
C2-C3: 1.526
C2-C4: 1.537
C4-C5: 1.534
C5-N6: 1.459
N6-C7: 1.457
C7-C8: 1.527
C8-N9: 1.473
N9-C10: 1.466
C10-N11: 1.449
C10-C12: 1.515
C12-C13: 1.536
C13-C14: 1.538
C14-C4: 1.540
C14-C8: 1.531

angle: value (degrees)
C1-C2-C3: 109.0
C1-C2-C4: 111.7
C3-C2-C4: 111.6
C2-C4-C5: 112.4
C2-C4-C14: 113.0
C5-C4-C14: 110.3
C4-C5-N6: 114.8
C5-N6-C7: 112.3
N6-C7-C8: 112.9
C7-C8-N9: 111.0
C7-C8-C14: 110.5
N9-C8-C14: 112.8
C8-N9-C10: 116.7
N9-C10-N11: 111.7

**CC(C)[C@H]1CNC[C@H]2N[C@@H](N)CC[C@@H]21**

bond: length (Å)
C1-C2: 1.526
C2-C3: 1.526
C2-C4: 1.539
C4-C5: 1.528
C5-N6: 1.459
N6-C7: 1.455
C7-C8: 1.517
C8-N9: 1.457
N9-C10: 1.452
C10-N11: 1.452
C10-C12: 1.523
C12-C13: 1.526
C13-C14: 1.525
C14-C4: 1.535
C14-C8: 1.529

angle: value (degrees)
C1-C2-C3: 110.2
C1-C2-C4: 111.7
C3-C2-C4: 113.9
C2-C4-C5: 113.2
C2-C4-C14: 113.5
C5-C4-C14: 108.9
C4-C5-N6: 109.8
C5-N6-C7: 111.4
N6-C7-C8: 109.0
C7-C8-N9: 109.7
C7-C8-C14: 110.2
N9-C8-C14: 109.8
C8-N9-C10: 112.8
N9-C10-N11: 106.8

**CC(C)[C@H]1CNC[C@@H]2N[C@H](N)CC[C@H]21**

bond: length (Å)
C1-C2: 1.528
C2-C3: 1.528
C2-C4: 1.540
C4-C5: 1.538
C5-N6: 1.456
N6-C7: 1.460
C7-C8: 1.538
C8-N9: 1.461
N9-C10: 1.454
C10-N11: 1.452
C10-C12: 1.522
C12-C13: 1.525
C13-C14: 1.527
C14-C4: 1.548
C14-C8: 1.533

angle: value (degrees)
C1-C2-C3: 109.4
C1-C2-C4: 115.7
C3-C2-C4: 110.0
C2-C4-C5: 112.2
C2-C4-C14: 116.7
C5-C4-C14: 109.4
C4-C5-N6: 109.1
C5-N6-C7: 110.4
N6-C7-C8: 110.6
C7-C8-N9: 108.4
C7-C8-C14: 110.7
N9-C8-C14: 113.5
C8-N9-C10: 112.9
N9-C10-N11: 106.6

**CCS(=O)(=O)NCC1CC1**

bond: length (Å)
C1-C2: 1.516
C2-S3: 1.770
S3=O4: 1.431
S3=O5: 1.430
S3-N6: 1.640
N6-C7: 1.466
C7-C8: 1.501
C8-C9: 1.499
C9-C10: 1.505
C10-C8: 1.503

angle: value (degrees)
C1-C2-S3: 113.1
C2-S3-O4: 106.7
C2-S3-O5: 108.6
C2-S3-N6: 103.1
O4-S3-O5: 121.0
O4-S3-N6: 110.0
O5-S3-N6: 106.0
S3-N6-C7: 119.0
N6-C7-C8: 113.6
C7-C8-C9: 118.7
C7-C8-C10: 118.2
C9-C8-C10: 60.2
C8-C9-C10: 60.1
C9-C10-C8: 59.8

**CC(C)(C)[C@H]1S[C@H](Cl)[C@](C)(C(F)(F)F)C[C@H]1O**

bond: length (Å)
C1-C2: 1.529
C2-C3: 1.530
C2-C4: 1.531
C2-C5: 1.549
C5-S6: 1.823
S6-C7: 1.802
C7-Cl8: 1.796
C7-C9: 1.544
C9-C10: 1.540
C9-C11: 1.538
C11-F12: 1.340
C11-F13: 1.332
C11-F14: 1.342
C9-C15: 1.535
C15-C16: 1.530
C16-O17: 1.415
C16-C5: 1.529

angle: value (degrees)
C1-C2-C3: 108.8
C1-C2-C4: 108.5
C1-C2-C5: 108.9
C3-C2-C4: 108.8
C3-C2-C5: 113.6
C4-C2-C5: 108.1
C2-C5-S6: 110.3
C2-C5-C16: 117.4
S6-C5-C16: 108.8
C5-S6-C7: 98.0
S6-C7-Cl8: 110.1
S6-C7-C9: 112.2
Cl8-C7-C9: 113.3
C7-C9-C10: 107.6